**Geometry, computed (isolated molecules, Å, at the energy minimum)**

22
C10H9N3
C -2.673 -1.708 0.441
H 0.390 -0.033 -1.635
H 0.841 -1.138 2.491
C -2.461 0.657 0.037
N 2.066 1.093 -2.334
H -0.567 1.530 0.538
C 0.762 -0.631 1.532
C -0.601 -0.575 0.957
C -1.375 -1.736 0.937
C -3.218 -0.511 -0.008
H 3.947 2.075 -2.150
H -3.260 -2.615 0.414
H -2.887 1.591 -0.299
H 3.876 1.253 0.272
C 1.993 0.414 -0.179
N 3.161 1.104 -0.417
C 3.152 1.497 -1.712
C 1.334 0.418 -1.391
N 1.862 -0.163 1.075
C -1.158 0.625 0.512
H -4.231 -0.485 -0.384
H -0.954 -2.663 1.304
SMILES: C(=N/c1cnc[nH]1)/c1ccccc1

22
C10H9N3
H -1.914 0.027 2.158
H 2.672 -0.378 2.210
C -2.867 0.993 -1.456
C -2.186 0.298 1.146
H -4.241 0.679 1.629
C 4.442 -1.176 -0.281
N 1.079 -0.208 -0.386
H -4.850 1.301 -0.686
H 0.334 -0.348 1.546
C -3.493 0.665 0.849
H 5.331 -1.490 -0.799
H -0.801 0.610 -1.928
N 4.332 -1.005 1.017
H 3.090 -0.957 -1.908
N 3.279 -0.907 -0.923
C 0.151 -0.121 0.492
C 3.034 -0.614 1.225
C -1.213 0.274 0.145
C -1.563 0.627 -1.162
C 2.353 -0.552 0.029
C -3.835 1.013 -0.452
H -3.134 1.268 -2.466
SMILES: C(=N\c1cnc[nH]1)/c1ccccc1